Conformers of CC(=O)Nc1cnn[nH]1 (calculated, gas phase, atoms numbered as in the SMILES, hydrogens last, ±0.4 kJ/mol)

conformer	shape	ΔE (kJ/mol)
1	C1-C2-N4-C5 -180°; C2-N4-C5-C6 180°; hydrogen bond N9-H···O3 2.08 Å	0.0
2	C1-C2-N4-C5 178°; C2-N4-C5-C6 0°	22.7
3	C1-C2-N4-C5 0°; C2-N4-C5-C6 -1°	29.5
4	C1-C2-N4-C5 0°; C2-N4-C5-C6 -180°	32.9